Reaction enthalpies from bond strengths (computed, isolated molecules, 298.15 K, bond dissociation enthalpies in kJ/mol, from a machine-learned potential, ±3 kJ/mol)

CSC=COCC=O + C → CCOC=CSC + C=O: ΔH 28.0 kJ/mol
  broken: C-C in CSC=COCC=O 334.5, C-H in C 438.0
  formed: C-C in CCOC=CSC 376.0, C-H in C=O 368.5

Cc1ccc(C=COCc2ccccc2)cc1 + [H][H] → COC=Cc1ccc(C)cc1 + c1ccccc1: ΔH -24.6 kJ/mol
  broken: C-C in Cc1ccc(C=COCc2ccccc2)cc1 419.8, H-H in [H][H] 435.4
  formed: C-H in COC=Cc1ccc(C)cc1 408.8, C-H in c1ccccc1 471.0

Cc1ccc(COC=CC(=O)O)cc1 + O → Cc1ccc(COO)cc1 + C=CC(=O)O: ΔH 277.3 kJ/mol
  broken: O-C in Cc1ccc(COC=CC(=O)O)cc1 437.7, O-H in O 496.4
  formed: O-O in Cc1ccc(COO)cc1 187.6, C-H in C=CC(=O)O 469.2

Cc1ccc(COC=CCC(=O)O)cc1 + C → COCc1ccc(C)cc1 + C=CCC(=O)O: ΔH 43.0 kJ/mol
  broken: O-C in Cc1ccc(COC=CCC(=O)O)cc1 421.0, C-H in C 438.0
  formed: O-C in COCc1ccc(C)cc1 350.3, C-H in C=CCC(=O)O 465.7